Computed deprotonation enthalpies of COc1ccc2ccc(S(C)(=O)=O)cc2n1 (gas phase, 298.15 K, machine-learned potential, ±0.6 kcal/mol):

ion formed	atom	deprotonation enthalpy (kcal/mol)
[CH2-]S(=O)(=O)c1ccc2ccc(OC)nc2c1	C	360.7